Calculated bond lengths and angles (isolated molecules, atoms numbered as in the SMILES, hydrogens last):

CCCOC(=N)CCC:

{"bond": "C1-C2", "length_angstrom": 1.522}
{"bond": "C2-C3", "length_angstrom": 1.515}
{"bond": "C3-O4", "length_angstrom": 1.436}
{"bond": "O4-C5", "length_angstrom": 1.346}
{"bond": "C5=N6", "length_angstrom": 1.271}
{"bond": "C5-C7", "length_angstrom": 1.503}
{"bond": "C7-C8", "length_angstrom": 1.530}
{"bond": "C8-C9", "length_angstrom": 1.522}

{"angle": "C1-C2-C3", "value_degrees": 112.7}
{"angle": "C2-C3-O4", "value_degrees": 111.5}
{"angle": "C3-O4-C5", "value_degrees": 116.8}
{"angle": "O4-C5-N6", "value_degrees": 121.5}
{"angle": "O4-C5-C7", "value_degrees": 110.3}
{"angle": "N6-C5-C7", "value_degrees": 128.2}
{"angle": "C5-C7-C8", "value_degrees": 112.1}
{"angle": "C7-C8-C9", "value_degrees": 112.5}

CCCOC(=N)CCN:

{"bond": "C1-C2", "length_angstrom": 1.522}
{"bond": "C2-C3", "length_angstrom": 1.510}
{"bond": "C3-O4", "length_angstrom": 1.433}
{"bond": "O4-C5", "length_angstrom": 1.345}
{"bond": "C5=N6", "length_angstrom": 1.271}
{"bond": "C5-C7", "length_angstrom": 1.502}
{"bond": "C7-C8", "length_angstrom": 1.526}
{"bond": "C8-N9", "length_angstrom": 1.460}

{"angle": "C1-C2-C3", "value_degrees": 112.9}
{"angle": "C2-C3-O4", "value_degrees": 107.5}
{"angle": "C3-O4-C5", "value_degrees": 116.0}
{"angle": "O4-C5-N6", "value_degrees": 121.2}
{"angle": "O4-C5-C7", "value_degrees": 110.8}
{"angle": "N6-C5-C7", "value_degrees": 127.9}
{"angle": "C5-C7-C8", "value_degrees": 110.5}
{"angle": "C7-C8-N9", "value_degrees": 109.8}

CCOC(=N)CB(O)O:

{"bond": "C1-C2", "length_angstrom": 1.507}
{"bond": "C2-O3", "length_angstrom": 1.436}
{"bond": "O3-C4", "length_angstrom": 1.341}
{"bond": "C4=N5", "length_angstrom": 1.276}
{"bond": "C4-C6", "length_angstrom": 1.495}
{"bond": "C6-B7", "length_angstrom": 1.587}
{"bond": "B7-O8", "length_angstrom": 1.362}
{"bond": "B7-O9", "length_angstrom": 1.358}

{"angle": "C1-C2-O3", "value_degrees": 107.0}
{"angle": "C2-O3-C4", "value_degrees": 116.1}
{"angle": "O3-C4-N5", "value_degrees": 120.9}
{"angle": "O3-C4-C6", "value_degrees": 111.4}
{"angle": "N5-C4-C6", "value_degrees": 127.6}
{"angle": "C4-C6-B7", "value_degrees": 111.1}
{"angle": "C6-B7-O8", "value_degrees": 122.8}
{"angle": "C6-B7-O9", "value_degrees": 118.2}
{"angle": "O8-B7-O9", "value_degrees": 118.9}

CCOC(=N)CC(C)C:

{"bond": "C1-C2", "length_angstrom": 1.507}
{"bond": "C2-O3", "length_angstrom": 1.433}
{"bond": "O3-C4", "length_angstrom": 1.346}
{"bond": "C4=N5", "length_angstrom": 1.271}
{"bond": "C4-C6", "length_angstrom": 1.502}
{"bond": "C6-C7", "length_angstrom": 1.532}
{"bond": "C7-C8", "length_angstrom": 1.523}
{"bond": "C7-C9", "length_angstrom": 1.523}

{"angle": "C1-C2-O3", "value_degrees": 107.2}
{"angle": "C2-O3-C4", "value_degrees": 115.8}
{"angle": "O3-C4-N5", "value_degrees": 120.9}
{"angle": "O3-C4-C6", "value_degrees": 110.7}
{"angle": "N5-C4-C6", "value_degrees": 128.4}
{"angle": "C4-C6-C7", "value_degrees": 113.0}
{"angle": "C6-C7-C8", "value_degrees": 109.7}
{"angle": "C6-C7-C9", "value_degrees": 111.1}
{"angle": "C8-C7-C9", "value_degrees": 110.9}